Conformers (calculated, isolated molecules, atoms numbered as in the SMILES, hydrogens last, from a machine-learned potential, ±0.1 kcal/mol)

C[C@@H](O)/C=C\CCl:

| conformer | shape | ΔE (kcal/mol) |
| --- | --- | --- |
| 1 | C1-C2-O3-H12 177°; C1-C2-C4-C5 123°; C4-C5-C6-Cl7 111° | 0.00 |
| 2 | C1-C2-O3-H12 176°; C1-C2-C4-C5 -102°; C4-C5-C6-Cl7 -94° | 0.28 |
| 3 | C1-C2-O3-H12 -49°; C1-C2-C4-C5 99°; C4-C5-C6-Cl7 -95° | 0.95 |
| 4 | C1-C2-O3-H12 73°; C1-C2-C4-C5 172°; C4-C5-C6-Cl7 -121° | 1.14 |
| 5 | C1-C2-O3-H12 -179°; C1-C2-C4-C5 -79°; C4-C5-C6-Cl7 121° | 1.21 |

NN[C@@H]1C[C@@H]2SC[C@@H]21:

| conformer | shape | ΔE (kcal/mol) |
| --- | --- | --- |
| 1 | H9-N1-N2-C3 -29°; N1-N2-C3-C4 173° | 0.00 |
| 2 | H9-N1-N2-C3 -91°; N1-N2-C3-C4 180° | 0.82 |
| 3 | H9-N1-N2-C3 -86°; N1-N2-C3-C4 -176° | 1.11 |
| 4 | H9-N1-N2-C3 83°; N1-N2-C3-C4 -178° | 1.57 |
| 5 | H9-N1-N2-C3 158°; N1-N2-C3-C4 -71° | 2.99 |